# Calculated bond lengths and angles (gas phase, atoms numbered as in the SMILES, hydrogens last)

## COC(=O)[C@@H]1C[C@H](/N=C/n2nnnc2C#N)CN1

bond: length (Å)
C1-O2: 1.438
O2-C3: 1.334
C3=O4: 1.206
C3-C5: 1.526
C5-C6: 1.529
C6-C7: 1.541
C7-N8: 1.455
N8=C9: 1.254
C9-N10: 1.415
N10:N11: 1.345
N11:N12: 1.288
N12:N13: 1.356
N13:C14: 1.316
C14-C15: 1.422
C15#N16: 1.156
C7-C17: 1.540
C17-N18: 1.464
N18-C5: 1.451
C14:N10: 1.351

angle: value (degrees)
C1-O2-C3: 114.7
O2-C3-O4: 124.3
O2-C3-C5: 111.6
O4-C3-C5: 124.0
C3-C5-C6: 113.3
C3-C5-N18: 112.6
C6-C5-N18: 102.4
C5-C6-C7: 104.2
C6-C7-N8: 110.0
C6-C7-C17: 104.6
N8-C7-C17: 109.3
C7-N8-C9: 117.5
N8-C9-N10: 119.3
C9-N10-N11: 120.2

## C=C[C@@H](OC/C=C\c1cccs1)C(=O)O

bond: length (Å)
C1=C2: 1.331
C2-C3: 1.497
C3-O4: 1.428
O4-C5: 1.431
C5-C6: 1.496
C6=C7: 1.341
C7-C8: 1.460
C8:C9: 1.375
C9:C10: 1.418
C10:C11: 1.367
C11:S12: 1.709
C3-C13: 1.529
C13=O14: 1.197
C13-O15: 1.338
S12:C8: 1.723

angle: value (degrees)
C1-C2-C3: 122.8
C2-C3-O4: 111.7
C2-C3-C13: 111.4
O4-C3-C13: 107.2
C3-O4-C5: 113.3
O4-C5-C6: 110.1
C5-C6-C7: 127.6
C6-C7-C8: 129.0
C7-C8-C9: 125.2
C7-C8-S12: 124.6
C9-C8-S12: 110.2
C8-C9-C10: 113.3
C9-C10-C11: 112.3
C10-C11-S12: 111.6

## C=CC[C@@H]1C=N1

bond: length (Å)
C1=C2: 1.332
C2-C3: 1.498
C3-C4: 1.507
C4-C5: 1.447
C5=N6: 1.256
N6-C4: 1.545

angle: value (degrees)
C1-C2-C3: 124.2
C2-C3-C4: 111.4
C3-C4-C5: 123.0
C3-C4-N6: 117.6
C5-C4-N6: 49.5
C4-C5-N6: 69.3
C5-N6-C4: 61.2

## C=C[C@@H](CC(C)=O)C[C@@H](S)C=C

bond: length (Å)
C1=C2: 1.332
C2-C3: 1.500
C3-C4: 1.535
C4-C5: 1.518
C5-C6: 1.503
C5=O7: 1.211
C3-C8: 1.530
C8-C9: 1.528
C9-S10: 1.831
C9-C11: 1.492
C11=C12: 1.332

angle: value (degrees)
C1-C2-C3: 124.5
C2-C3-C4: 110.4
C2-C3-C8: 110.9
C4-C3-C8: 109.7
C3-C4-C5: 110.6
C4-C5-C6: 117.4
C4-C5-O7: 120.3
C6-C5-O7: 122.3
C3-C8-C9: 114.3
C8-C9-S10: 107.9
C8-C9-C11: 111.4
S10-C9-C11: 110.2
C9-C11-C12: 123.5

## C=C[C@@H](CC(C)=O)C[C@H](S)C=C

bond: length (Å)
C1=C2: 1.332
C2-C3: 1.500
C3-C4: 1.527
C4-C5: 1.514
C5-C6: 1.506
C5=O7: 1.212
C3-C8: 1.536
C8-C9: 1.523
C9-S10: 1.830
C9-C11: 1.500
C11=C12: 1.334

angle: value (degrees)
C1-C2-C3: 124.6
C2-C3-C4: 109.8
C2-C3-C8: 110.5
C4-C3-C8: 110.1
C3-C4-C5: 114.5
C4-C5-C6: 116.1
C4-C5-O7: 122.2
C6-C5-O7: 121.7
C3-C8-C9: 113.7
C8-C9-S10: 111.5
C8-C9-C11: 115.9
S10-C9-C11: 108.8
C9-C11-C12: 125.8

## 1-butene, C=CCC

bond: length (Å)
C1=C2: 1.332
C2-C3: 1.496
C3-C4: 1.527

angle: value (degrees)
C1-C2-C3: 124.6
C2-C3-C4: 112.0